## Computed heats of reaction (isolated molecules, 298.15 K, ±3 kJ/mol)

reaction: type | heat of reaction (kJ/mol) | ΔG (kJ/mol)
CC(=O)OCC[N+](=O)[O-] + ClCl (chlorine) = O=C(CCl)OCC[N+](=O)[O-] + Cl (hydrogen chloride): chlorination of a saturated carbon | -94 | -90
CC(=O)OCCc1ccc(Cl)cc1 + ClCl (chlorine) = CC(=O)OCCc1ccc(Cl)cc1Cl + Cl (hydrogen chloride): chlorination of the aromatic ring | -123 | -118
CC(=O)OCCc1ccc(N)cc1 + ClCl (chlorine) = Nc1ccc(CCOC(=O)CCl)cc1 + Cl (hydrogen chloride): chlorination of a saturated carbon | -97 | -92
CC(=O)OCCc1ccco1 + ClCl (chlorine) = CC(=O)OCCc1occc1Cl + Cl (hydrogen chloride): chlorination of the aromatic ring | -115 | -111